Bond strengths, computed (isolated molecules, 298.15 K, from a machine-learned potential, ±2 kJ/mol)

C=CCc1cccc(C)c1

{"bond": "C-H", "radicals_formed": "C=C[CH]c1cccc(C)c1 + [H] (hydrogen atom)", "bond_dissociation_enthalpy_kj_per_mol": 341.6}
{"bond": "C-C", "radicals_formed": "[CH2]C=C (allyl radical) + Cc1c[c]ccc1", "bond_dissociation_enthalpy_kj_per_mol": 368.1}
{"bond": "C-C", "radicals_formed": "[CH]=C (vinyl radical) + [CH2]c1cccc(C)c1", "bond_dissociation_enthalpy_kj_per_mol": 369.3}
{"bond": "C-H", "radicals_formed": "[CH2]c1cccc(CC=C)c1 + [H] (hydrogen atom)", "bond_dissociation_enthalpy_kj_per_mol": 374.5}
{"bond": "C-C", "radicals_formed": "C=CCc1c[c]ccc1 + [CH3] (methyl radical)", "bond_dissociation_enthalpy_kj_per_mol": 431.0}
{"bond": "C-H", "radicals_formed": "C=[C]Cc1cccc(C)c1 + [H] (hydrogen atom)", "bond_dissociation_enthalpy_kj_per_mol": 450.5}
{"bond": "C-H", "radicals_formed": "[CH]=CCc1cccc(C)c1 + [H] (hydrogen atom)", "bond_dissociation_enthalpy_kj_per_mol": 466.1}
{"bond": "C-H", "radicals_formed": "C=CCc1c[c]cc(C)c1 + [H] (hydrogen atom)", "bond_dissociation_enthalpy_kj_per_mol": 470.2}
{"bond": "C-H", "radicals_formed": "C=CCc1[c]c(C)ccc1 + [H] (hydrogen atom)", "bond_dissociation_enthalpy_kj_per_mol": 471.0}
{"bond": "C-H", "radicals_formed": "C=CCc1cc[c]c(C)c1 + [H] (hydrogen atom)", "bond_dissociation_enthalpy_kj_per_mol": 471.6}
{"bond": "C-H", "radicals_formed": "C=CCc1[c]ccc(C)c1 + [H] (hydrogen atom)", "bond_dissociation_enthalpy_kj_per_mol": 472.7}

COC(=O)C1CCC(=O)C([N+](=O)[O-])C1

{"bond": "C-N", "radicals_formed": "COC(=O)C1C[CH]C(=O)CC1 + O=[N+][O-]", "bond_dissociation_enthalpy_kj_per_mol": 210.8}
{"bond": "C-O", "radicals_formed": "[CH3] (methyl radical) + [O]C(=O)C1CCC(=O)C([N+](=O)[O-])C1", "bond_dissociation_enthalpy_kj_per_mol": 375.3}
{"bond": "C-H", "radicals_formed": "COC(=O)C1C[CH]C(=O)C([N+](=O)[O-])C1 + [H] (hydrogen atom)", "bond_dissociation_enthalpy_kj_per_mol": 386.8}
{"bond": "C-C", "radicals_formed": "CO[C]=O + O=C1CC[CH]CC1[N+](=O)[O-]", "bond_dissociation_enthalpy_kj_per_mol": 387.8}
{"bond": "C-H", "radicals_formed": "COC(=O)[C]1CCC(=O)C([N+](=O)[O-])C1 + [H] (hydrogen atom)", "bond_dissociation_enthalpy_kj_per_mol": 388.5}
{"bond": "C-H", "radicals_formed": "COC(=O)C1CCC(=O)[C]([N+](=O)[O-])C1 + [H] (hydrogen atom)", "bond_dissociation_enthalpy_kj_per_mol": 395.4}
{"bond": "C-H", "radicals_formed": "COC(=O)C1[CH]CC(=O)C([N+](=O)[O-])C1 + [H] (hydrogen atom)", "bond_dissociation_enthalpy_kj_per_mol": 416.3}
{"bond": "C-H", "radicals_formed": "[CH2]OC(=O)C1CCC(=O)C([N+](=O)[O-])C1 + [H] (hydrogen atom)", "bond_dissociation_enthalpy_kj_per_mol": 418.0}
{"bond": "C-H", "radicals_formed": "COC(=O)C1[CH]C([N+](=O)[O-])C(=O)CC1 + [H] (hydrogen atom)", "bond_dissociation_enthalpy_kj_per_mol": 418.9}
{"bond": "C-O", "radicals_formed": "C[O] (methoxy radical) + O=[C]C1CCC(=O)C([N+](=O)[O-])C1", "bond_dissociation_enthalpy_kj_per_mol": 425.4}

O=C(O)COC(=O)C(O)Cc1ccccc1

{"bond": "C-C", "radicals_formed": "O=C(O)COC(=O)[CH]O + [CH2]c1ccccc1 (benzyl radical)", "bond_dissociation_enthalpy_kj_per_mol": 270.9}
{"bond": "C-H", "radicals_formed": "O=C(O)COC(=O)[C](O)Cc1ccccc1 + [H] (hydrogen atom)", "bond_dissociation_enthalpy_kj_per_mol": 353.3}
{"bond": "C-O", "radicals_formed": "[CH2]C(=O)O + [O]C(=O)C(O)Cc1ccccc1", "bond_dissociation_enthalpy_kj_per_mol": 354.7}
{"bond": "C-C", "radicals_formed": "O=[C]O + [CH2]OC(=O)C(O)Cc1ccccc1", "bond_dissociation_enthalpy_kj_per_mol": 376.6}
{"bond": "C-O", "radicals_formed": "O=C(O)COC(=O)[CH]Cc1ccccc1 + [OH] (hydroxyl radical)", "bond_dissociation_enthalpy_kj_per_mol": 377.7}
{"bond": "C-H", "radicals_formed": "O=C(O)COC(=O)C(O)[CH]c1ccccc1 + [H] (hydrogen atom)", "bond_dissociation_enthalpy_kj_per_mol": 383.5}
{"bond": "C-C", "radicals_formed": "O=[C]OCC(=O)O + O[CH]Cc1ccccc1", "bond_dissociation_enthalpy_kj_per_mol": 385.6}
{"bond": "C-H", "radicals_formed": "O=C(O)[CH]OC(=O)C(O)Cc1ccccc1 + [H] (hydrogen atom)", "bond_dissociation_enthalpy_kj_per_mol": 390.1}
{"bond": "C-O", "radicals_formed": "[O]CC(=O)O + O=[C]C(O)Cc1ccccc1", "bond_dissociation_enthalpy_kj_per_mol": 430.0}
{"bond": "C-C", "radicals_formed": "[CH2]C(O)C(=O)OCC(=O)O + [c]1ccccc1 (phenyl radical)", "bond_dissociation_enthalpy_kj_per_mol": 439.0}
{"bond": "C-O", "radicals_formed": "O=[C]COC(=O)C(O)Cc1ccccc1 + [OH] (hydroxyl radical)", "bond_dissociation_enthalpy_kj_per_mol": 457.7}
{"bond": "O-H", "radicals_formed": "[O]C(Cc1ccccc1)C(=O)OCC(=O)O + [H] (hydrogen atom)", "bond_dissociation_enthalpy_kj_per_mol": 462.1}
{"bond": "O-H", "radicals_formed": "[O]C(=O)COC(=O)C(O)Cc1ccccc1 + [H] (hydrogen atom)", "bond_dissociation_enthalpy_kj_per_mol": 467.5}
{"bond": "C-H", "radicals_formed": "O=C(O)COC(=O)C(O)Cc1c[c]ccc1 + [H] (hydrogen atom)", "bond_dissociation_enthalpy_kj_per_mol": 471.0}
{"bond": "C-H", "radicals_formed": "O=C(O)COC(=O)C(O)Cc1cc[c]cc1 + [H] (hydrogen atom)", "bond_dissociation_enthalpy_kj_per_mol": 472.2}
{"bond": "C-H", "radicals_formed": "O=C(O)COC(=O)C(O)Cc1[c]cccc1 + [H] (hydrogen atom)", "bond_dissociation_enthalpy_kj_per_mol": 473.7}